# Heats of reaction, computed (gas phase, 298.15 K, from a machine-learned potential, ±0.03 eV)

reaction,ΔH (eV)
OB(O)n1cccn1 + ClCl ⇌ OB(O)n1cc(Cl)cn1 + Cl,-1.109
OB(O)n1cccn1 + ClCl ⇌ OB(O)n1nccc1Cl + Cl,-1.013
COc1cc2ccccc2o1 + ClCl ⇌ ClCOc1cc2ccccc2o1 + Cl,-1.237
COc1cc2ccccc2o1 + ClCl ⇌ COc1cc2cc(Cl)ccc2o1 + Cl,-1.265
Nc1ccccc1[N+](=O)[O-] + ClCl ⇌ Nc1cc(Cl)ccc1[N+](=O)[O-] + Cl,-1.259
Nc1ccccc1[N+](=O)[O-] + O[N+](=O)[O-] ⇌ Nc1ccc([N+](=O)[O-])cc1[N+](=O)[O-] + O,-1.293
CC(=O)C=C(O)C(C)C + C=CC=C ⇌ CC(=O)C1CC=CCC1(O)C(C)C,-1.039
CC(=O)C=C(O)C(C)C + ClCl ⇌ CC(=O)C=C(O)C(C)CCl + Cl,-1.224
COc1cccc(C=CCC#N)c1 + BrBr ⇌ COc1cccc(C(Br)C(Br)CC#N)c1,-1.086
COc1cccc(C=CCC#N)c1 + ClCl ⇌ COc1cccc(C=CCC#N)c1Cl + Cl,-1.144
COC(O)C(O)CCF ⇌ COC(O)=CCCF + O,0.464
COC(O)C(O)CCF ⇌ COC=C(O)CCF + O,0.662
CCc1ccc(S)[nH]1 + ClCl ⇌ CC(Cl)c1ccc(S)[nH]1 + Cl,-1.323
CCc1ccc(S)[nH]1 + O[N+](=O)[O-] ⇌ CCc1[nH]c(S)cc1[N+](=O)[O-] + O,-1.378
Cc1cc(S(C)(=O)=O)n[nH]1 + O[N+](=O)[O-] ⇌ Cc1[nH]nc(S(C)(=O)=O)c1[N+](=O)[O-] + O,-0.991
Cc1cc(S(C)(=O)=O)n[nH]1 + ClCl ⇌ Cc1[nH]nc(S(C)(=O)=O)c1Cl + Cl,-1.033